## Molecules in contact, computed (gas phase, best geometry found, against the relaxed molecules far apart, machine-learned potential, ±0.4 kJ/mol)

pair: interaction energy (kJ/mol) | closest contact
NC/C(F)=N/O with acetonitrile, CC#N: -27.3 | H···N 1.94 Å

17
NC/C(F)=N/O and CC#N, interaction energy -27.3 kJ/mol
N 0.4436 -3.2451 0.2050
C 1.7094 -2.8377 0.7797
C 1.9129 -1.3606 0.9198
F 3.0823 -1.0308 1.4781
N 1.0684 -0.5002 0.5403
O 1.4869 0.8018 0.7680
H 0.3211 -2.7828 -0.6866
H -0.3097 -2.9016 0.7863
H 1.8214 -3.2867 1.7676
H 2.5276 -3.2301 0.1738
H 0.7482 1.3200 0.4166
C -2.8711 3.3792 -1.3950
C -1.6848 2.7815 -0.7961
N -0.7479 2.3060 -0.3216
H -3.5081 3.7880 -0.6157
H -2.5783 4.1760 -2.0729
H -3.4218 2.6231 -1.9474